# Electron affinities of radicals (computed, gas phase, 298.15 K, ±0.5 kcal/mol)

radical,anion,electron affinity (kcal/mol)
N#C[CH]C1CCC=C1N,N#C[CH-]C1CCC=C1N,40.2
N#CCC1CCC=C1[NH],N#CCC1CCC=C1[NH-],38.4
[NH]C(=O)C1C=CCC1,[NH-]C(=O)C1C=CCC1,66.4
NC(=O)[C]1C=CCC1,NC(=O)[C-]1C=CCC1,28.1